## Conformers, calculated (gas phase, atoms numbered as in the SMILES, hydrogens last, from a machine-learned potential, ±0.1 kcal/mol)

### CC(C)[C@@H]1CCC[C@H](CN)C1

conformer: shape | ΔE (kcal/mol)
- 1: C1-C2-C4-C5 -180°; C7-C8-C9-N10 62°; C8-C9-N10-H29 55°; C2 on C4 equatorial; C9 on C8 equatorial | 0.00
- 2: C1-C2-C4-C5 -67°; C7-C8-C9-N10 175°; C8-C9-N10-H29 61°; C2 on C4 equatorial; C9 on C8 equatorial | 0.01
- 3: C1-C2-C4-C5 -57°; C7-C8-C9-N10 63°; C8-C9-N10-H29 -71°; C2 on C4 equatorial; C9 on C8 equatorial | 0.04
- 4: C1-C2-C4-C5 67°; C7-C8-C9-N10 62°; C8-C9-N10-H29 -72°; C2 on C4 equatorial; C9 on C8 equatorial | 0.05
- 5: C1-C2-C4-C5 -167°; C7-C8-C9-N10 174°; C8-C9-N10-H29 -171°; C2 on C4 equatorial; C9 on C8 equatorial | 0.07

### C=C(C)COS(=O)(=O)O

- 1: C1-C2-C4-O5 117°; C2-C4-O5-S6 -73°; C4-O5-S6-O7 -34°; O5-S6-O9-H17 -77° | 0.00
- 2: C1-C2-C4-O5 123°; C2-C4-O5-S6 178°; C4-O5-S6-O7 -39°; O5-S6-O9-H17 82° | 0.78
- 3: C1-C2-C4-O5 0°; C2-C4-O5-S6 177°; C4-O5-S6-O7 40°; O5-S6-O9-H17 -84° | 1.24
- 4: C1-C2-C4-O5 119°; C2-C4-O5-S6 -129°; C4-O5-S6-O7 -45°; O5-S6-O9-H17 78° | 1.75

17
C=C(C)COS(=O)(=O)O conformer 1, 0.00 kcal/mol
C 0.514 -1.133 1.381
C -0.431 -0.653 0.567
C -1.175 -1.490 -0.427
C -0.794 0.802 0.621
O -0.505 1.474 -0.636
S 1.008 1.747 -0.967
O 1.697 2.021 0.243
O 1.015 2.621 -2.068
O 1.502 0.355 -1.512
H 0.772 -2.183 1.380
H 1.032 -0.488 2.078
H -2.244 -1.476 -0.210
H -0.831 -2.521 -0.409
H -1.046 -1.093 -1.434
H -0.272 1.321 1.421
H -1.868 0.934 0.729
H 1.628 -0.238 -0.755

17
C=C(C)COS(=O)(=O)O conformer 2, 0.78 kcal/mol
C -1.701 1.596 -0.621
C -0.669 0.782 -0.847
C -0.404 0.122 -2.165
C 0.323 0.522 0.239
O 0.368 -0.922 0.446
S 1.375 -1.445 1.521
O 2.572 -0.699 1.463
O 1.335 -2.854 1.427
O 0.679 -1.007 2.871
H -2.404 1.838 -1.406
H -1.859 2.047 0.348
H -0.398 -0.962 -2.056
H -1.159 0.397 -2.896
H 0.576 0.412 -2.548
H 1.325 0.841 -0.043
H 0.033 0.999 1.173
H 0.008 -1.666 3.092

17
C=C(C)COS(=O)(=O)O conformer 3, 1.24 kcal/mol
C 1.728 -1.164 -0.155
C 0.536 -1.076 0.430
C -0.066 -2.175 1.254
C -0.337 0.134 0.331
O 0.315 1.140 -0.475
S -0.494 2.448 -0.750
O -1.198 2.832 0.412
O 0.393 3.305 -1.438
O -1.602 1.948 -1.761
H 2.322 -2.061 -0.050
H 2.134 -0.351 -0.738
H -1.019 -2.501 0.834
H -0.261 -1.836 2.272
H 0.601 -3.032 1.299
H -0.534 0.557 1.316
H -1.293 -0.121 -0.132
H -1.224 1.954 -2.649

17
C=C(C)COS(=O)(=O)O conformer 4, 1.75 kcal/mol
C -0.544 0.512 -1.960
C 0.384 0.053 -1.121
C 1.281 -1.107 -1.427
C 0.582 0.717 0.203
O 0.321 -0.269 1.253
S -0.675 0.145 2.382
O -0.393 1.454 2.827
O -0.744 -0.968 3.249
O -2.039 0.271 1.591
H -0.687 0.066 -2.934
H -1.177 1.348 -1.694
H 2.325 -0.792 -1.440
H 1.039 -1.545 -2.392
H 1.187 -1.875 -0.660
H -0.082 1.567 0.331
H 1.611 1.038 0.353
H -2.388 -0.616 1.438

### O=C(COc1ccccc1)/N=C\CCl

- 1: O1-C2-C3-O4 148°; C2-C3-O4-C5 -65°; C3-O4-C5-C6 164°; O1-C2-N11-C12 -73°; N11-C12-C13-Cl14 140° | 0.00
- 2: O1-C2-C3-O4 -26°; C2-C3-O4-C5 -67°; C3-O4-C5-C6 170°; O1-C2-N11-C12 60°; N11-C12-C13-Cl14 125° | 1.14
- 3: O1-C2-C3-O4 -132°; C2-C3-O4-C5 -176°; C3-O4-C5-C6 -2°; O1-C2-N11-C12 91°; N11-C12-C13-Cl14 134° | 1.27
- 4: O1-C2-C3-O4 -3°; C2-C3-O4-C5 76°; C3-O4-C5-C6 -1°; O1-C2-N11-C12 57°; N11-C12-C13-Cl14 138° | 2.36

### O=C(C[SiH3])OO

- 1: O1-C2-C3-Si4 -75°; O1-C2-O5-O6 1°; C2-O5-O6-H12 -1°; hydrogen bond O6-H···O1 1.83 Å | 0.00
- 2: O1-C2-C3-Si4 93°; O1-C2-O5-O6 180°; C2-O5-O6-H12 130° | 6.16
- 3: O1-C2-C3-Si4 94°; O1-C2-O5-O6 -179°; C2-O5-O6-H12 -136° | 6.41

12
O=C(C[SiH3])OO conformer 1, 0.00 kcal/mol
O 0.171 -1.864 -0.039
C 0.256 -0.771 -0.545
C 0.819 0.460 0.071
Si -0.364 1.190 1.350
O -0.213 -0.520 -1.784
O -0.813 -1.702 -2.341
H 1.029 1.204 -0.696
H 1.746 0.190 0.575
H -1.653 1.489 0.703
H 0.240 2.429 1.868
H -0.559 0.225 2.444
H -0.659 -2.332 -1.605

12
O=C(C[SiH3])OO conformer 2, 6.16 kcal/mol
O -1.538 1.084 -1.522
C -1.159 0.295 -0.706
C 0.108 -0.487 -0.763
Si 1.513 0.375 0.153
O -1.980 0.139 0.388
O -1.447 -0.835 1.325
H 0.384 -0.549 -1.814
H -0.014 -1.485 -0.351
H 2.709 -0.481 0.068
H 1.154 0.581 1.568
H 1.781 1.678 -0.478
H -1.511 -0.314 2.134

12
O=C(C[SiH3])OO conformer 3, 6.41 kcal/mol
O -0.251 -2.323 0.545
C 0.185 -1.328 0.043
C -0.613 -0.215 -0.542
Si -0.913 1.181 0.695
O 1.556 -1.209 0.074
O 2.007 0.029 -0.541
H -1.579 -0.636 -0.813
H -0.130 0.207 -1.419
H 0.365 1.766 1.128
H -1.642 0.648 1.858
H -1.732 2.204 0.020
H 2.746 -0.325 -1.048

### N#C[C@@](O)(C[SiH3])Cc1ccccc1

- 1: C2-C3-O4-H14 -70°; C2-C3-C5-Si6 -161°; C2-C3-C7-C8 68°; C3-C7-C8-C9 -86° | 0.00
- 2: C2-C3-O4-H14 -68°; C2-C3-C5-Si6 -71°; C2-C3-C7-C8 65°; C3-C7-C8-C9 -87° | 0.00
- 3: C2-C3-O4-H14 -68°; C2-C3-C5-Si6 59°; C2-C3-C7-C8 66°; C3-C7-C8-C9 -87° | 0.51
- 4: C2-C3-O4-H14 59°; C2-C3-C5-Si6 -165°; C2-C3-C7-C8 -67°; C3-C7-C8-C9 80° | 1.49
- 5: C2-C3-O4-H14 -59°; C2-C3-C5-Si6 -70°; C2-C3-C7-C8 -64°; C3-C7-C8-C9 84° | 1.55

### CC(=O)CCOC(=O)/C=C/P(C)C

- 1: C1-C2-C4-C5 158°; C2-C4-C5-O6 -67°; C4-C5-O6-C7 -80°; C5-O6-C7-O8 -1°; O6-C7-C9-C10 -3° | 0.00
- 2: C1-C2-C4-C5 -158°; C2-C4-C5-O6 66°; C4-C5-O6-C7 81°; C5-O6-C7-O8 1°; O6-C7-C9-C10 4° | 0.01
- 3: C1-C2-C4-C5 -173°; C2-C4-C5-O6 -173°; C4-C5-O6-C7 -79°; C5-O6-C7-O8 0°; O6-C7-C9-C10 -179° | 0.49
- 4: C1-C2-C4-C5 180°; C2-C4-C5-O6 175°; C4-C5-O6-C7 79°; C5-O6-C7-O8 -1°; O6-C7-C9-C10 -177° | 0.54
- 5: C1-C2-C4-C5 176°; C2-C4-C5-O6 -180°; C4-C5-O6-C7 177°; C5-O6-C7-O8 0°; O6-C7-C9-C10 178° | 1.17